# Isomers, calculated (gas phase, 298.15 K)

## C7H10O3 (±0.8 kJ/mol)

isomer	ΔH relative to the lowest isomer listed (kJ/mol)
C=CC/C=C/OCC(=O)O	0.0
C=CC/C=C\OCC(=O)O	1.1

## C4H7FO2S (±1.5 kJ/mol)

isomer	ΔH relative to the lowest isomer listed (kJ/mol)
CSCC(=O)OCF	0.0
CSCOC(=O)CF	28.3
O=C(CS)[C@H](O)CF	42.1
O=C(CF)C[C@H](O)S	43.5
CS[C@H](O)C(=O)CF	51.8
CS(=O)(=O)C/C=C\F	96.9
C/C(=C\F)S(C)(=O)=O	97.9
CS(=O)(=O)/C=C/CF	111.9
C[S@](=O)/C=C/[C@H](O)F	133.1
CS(=O)(=O)[C@H]1C[C@@H]1F	134.9
C[S@](=O)C/C(O)=C\F	138.9
C[S@](=O)[C@H](O)/C=C/F	151.3

## C13H18FN7O (±1.3 kJ/mol)

isomer	ΔH relative to the lowest isomer listed (kJ/mol)
CC[C@](C)([C@H](F)/C(CO)=N/c1cccnc1)n1nnnc1N	0.0
CC[C@](C)([C@@H](F)/C(CO)=N\c1cccnc1)n1nnnc1N	3.9
CC[C@](C)([C@@H](F)/C(CO)=N/c1cccnc1)n1nnnc1N	8.5
CC[C@](C)([C@H](F)/C(CO)=N\c1cccnc1)n1nnnc1N	10.1

## C8H9F3O3 (±3 kJ/mol)

isomer	ΔH relative to the lowest isomer listed (kJ/mol)
O=C(O)C[C@H]1CCC=C1OC(F)(F)F	0.0
CC(=O)O[C@H]1CCC=C1OC(F)(F)F	31.8

## C14H13NO2 (±3 kJ/mol)

isomer	ΔH relative to the lowest isomer listed (kJ/mol)
NC(=O)c1ccc(Cc2ccccc2)cc1O	0.0
COC(=O)c1ccc(Cc2ccccc2)nc1	80.0
N#Cc1ccc([C@H]2COC(=O)[C@@H]2C2CC2)cc1	176.4
N=C(COc1ccccc1)Oc1ccccc1	182.9
O/C(=C\Oc1ccccc1)Cc1ccncc1	199.2
C=C/C=C(\CC#N)C(=O)c1ccc(OC)cc1	262.9
c1ccc(O[C@H]2C[N@]2Oc2ccccc2)cc1	406.2
C#CC/C=C(\c1ccc([N+](=O)[O-])cc1)C1CC1	653.5

## C11H10N2O2 (±1 kJ/mol)

isomer	ΔH relative to the lowest isomer listed (kJ/mol)
C=C/C=C(/C(=O)C(N)=O)c1ccncc1	0.0
C=C/C=C(\C(=O)C(N)=O)c1ccncc1	7.8